Calculated enthalpies of homolysis (isolated molecules, 298.15 K, some bonds left out, ±0.6 kcal/mol)

CCc1c[nH]c(OC(F)(F)F)n1:

bond: radicals formed; enthalpy of homolysis (kcal/mol)
C-O: CCc1c[nH]c([O])n1 + F[C](F)F; 66.5
C-C: methyl radical, [CH3] + [CH2]c1c[nH]c(OC(F)(F)F)n1; 78.4
N-H: CCC1=C[N]C(OC(F)(F)F)=N1 + hydrogen atom, [H]; 87.7
C-H: C[CH]c1c[nH]c(OC(F)(F)F)n1 + hydrogen atom, [H]; 87.8
C-H: [CH2]Cc1c[nH]c(OC(F)(F)F)n1 + hydrogen atom, [H]; 102.1
C-C: ethyl radical, [CH2]C + FC(F)(F)Oc1n[c]c[nH]1; 110.0
C-O: CCc1c[nH][c]n1 + [O]C(F)(F)F; 113.8
C-H: CCc1[c][nH]c(OC(F)(F)F)n1 + hydrogen atom, [H]; 121.2
C-F: CCc1c[nH]c(O[C](F)F)n1 + fluorine atom, [F]; 127.0

CCc1cc(C#CC2CCCC3CCCCC23)nc(O)n1:

C-C: methyl radical, [CH3] + [CH2]c1cc(C#CC2CCCC3CCCCC23)nc(O)n1; 80.4
C-H: CCc1cc(C#C[C]2CCCC3CCCCC23)nc(O)n1 + hydrogen atom, [H]; 84.1
C-H: CCc1cc(C#CC2CCC[C]3CCCCC32)nc(O)n1 + hydrogen atom, [H]; 97.8
C-H: CCc1cc(C#CC2C[CH]CC3CCCCC23)nc(O)n1 + hydrogen atom, [H]; 99.0
C-H: CCc1cc(C#CC2CCCC3CC[CH]CC23)nc(O)n1 + hydrogen atom, [H]; 99.0
C-H: CCc1cc(C#CC2CCCC3C[CH]CCC23)nc(O)n1 + hydrogen atom, [H]; 99.0
C-H: CCc1cc(C#CC2CCCC3CCCC[C]23)nc(O)n1 + hydrogen atom, [H]; 99.1
C-H: CCc1cc(C#CC2CCCC3[CH]CCCC23)nc(O)n1 + hydrogen atom, [H]; 99.2
C-H: CCc1cc(C#CC2CCCC3CCC[CH]C23)nc(O)n1 + hydrogen atom, [H]; 99.4
C-H: CCc1cc(C#CC2CC[CH]C3CCCCC23)nc(O)n1 + hydrogen atom, [H]; 99.4
C-H: CCc1cc(C#CC2[CH]CCC3CCCCC23)nc(O)n1 + hydrogen atom, [H]; 99.9
C-C: ethyl radical, [CH2]C + Oc1n[c]cc(C#CC2CCCC3CCCCC23)n1; 100.2
C-H: [CH2]Cc1cc(C#CC2CCCC3CCCCC23)nc(O)n1 + hydrogen atom, [H]; 102.3
O-H: CCc1cc(C#CC2CCCC3CCCCC23)nc([O])n1 + hydrogen atom, [H]; 103.6
C-H: CCc1[c]c(C#CC2CCCC3CCCCC23)nc(O)n1 + hydrogen atom, [H]; 116.1
C-O: CCc1cc(C#CC2CCCC3CCCCC23)n[c]n1 + hydroxyl radical, [OH]; 117.7
C-C: [C]#Cc1cc(CC)nc(O)n1 + [CH]1CCCC2CCCCC12; 126.8
C-C: CCc1c[c]nc(O)n1 + [C]#CC1CCCC2CCCCC12; 133.8